## Computed tautomers (isolated molecules, 298.15 K, ±1.9 kJ/mol)

tautomer A,tautomer B,ΔH (A to B) (kJ/mol),ΔG (A to B) (kJ/mol)
COC(=O)Cc1ccc(C)cc1,COC(O)=Cc1ccc(C)cc1,92.0,93.4
COC(=O)Cc1ccc(N)cc1,COC(O)=Cc1ccc(N)cc1,93.6,95.0
COCC(=O)OCC#N,COC=C(O)OCC#N,98.1,97.1
COCC(=O)OCC(=O)O,COC=C(O)OCC(=O)O,113.8,114.1
COCC(=O)OCC(=O)O,COC=C(O)OC=C(O)O,207.5,206.5
COCC(=O)OCC(=O)O,COCC(=O)OC=C(O)O,105.1,106.4
COCC(=O)OCC(C)C,COC=C(O)OCC(C)C,104.8,104.7
COCC(=O)OCC(F)(F)F,COC=C(O)OCC(F)(F)F,110.5,110.5
COCC(=O)OCC(N)=O,COC=C(O)OCC(N)=O,97.3,97.7
COCC(=O)OCC(N)=O,COCC(=O)OCC(=N)O,49.5,51.3
COCC(=O)OCC(N)=O,COC=C(O)OC=C(N)O,201.4,201.9
COCC(=O)OCC(N)=O,COCC(=O)OC=C(N)O,102.3,102.9
COCC(=O)OCC=O,COC=C(O)OC=CO,131.8,129.7
COCC(=O)OCC=O,COC=C(O)OCC=O,106.0,103.0
COCC(=O)OCC=O,COCC(=O)OC=CO,29.4,28.6